## Heats of reaction (computed, isolated molecules, 298.15 K, from a machine-learned potential, ±2 kJ/mol)

reaction: type | heat of reaction (kJ/mol) | ΔG (kJ/mol) | log10 K
O=C(O)C=CC=NBr + C (methane) -> CC=CC=NBr + O=CO (formic acid): exchange of groups with methane | 29.1 | 21.0 | -3.7
O=C(O)C=CC=NBr + C (methane) -> C=NBr + CC=CC(=O)O: exchange of groups with methane | 33.3 | 25.3 | -4.4
O=C(O)C=CC=NBr + CN (methylamine) -> CNC(=O)C=CC=NBr + O (water): condensation of the acid with methylamine | -30.3 | -28.6 | 5.0
O=C(O)C=CC=NBr + Br (hydrogen bromide) -> O=C(O)C(Br)CC=NBr: addition of hydrogen bromide to the C=C bond | -47.2 | -1.2 | 0.2